# Conformers of CC(=O)OCSC(=O)CC=O, computed (gas phase, atoms numbered as in the SMILES, hydrogens last, machine-learned potential, ±0.1 kcal/mol)

{"conformer": "1", "shape": "C1-C2-O4-C5 178°; C2-O4-C5-S6 -75°; O4-C5-S6-C7 -91°; C5-S6-C7-O8 -2°; S6-C7-C9-C10 128°", "delta_e_kcal_per_mol": 0.00}
{"conformer": "2", "shape": "C1-C2-O4-C5 -179°; C2-O4-C5-S6 74°; O4-C5-S6-C7 94°; C5-S6-C7-O8 -3°; S6-C7-C9-C10 -93°", "delta_e_kcal_per_mol": 1.09}
{"conformer": "3", "shape": "C1-C2-O4-C5 177°; C2-O4-C5-S6 -179°; O4-C5-S6-C7 83°; C5-S6-C7-O8 2°; S6-C7-C9-C10 -127°", "delta_e_kcal_per_mol": 1.61}
{"conformer": "4", "shape": "C1-C2-O4-C5 177°; C2-O4-C5-S6 -177°; O4-C5-S6-C7 83°; C5-S6-C7-O8 -1°; S6-C7-C9-C10 -94°", "delta_e_kcal_per_mol": 2.78}